## Reaction thermochemistry (computed, gas phase, 298.15 K, from a machine-learned potential, ±3 kJ/mol)

reaction: ΔH (kJ/mol); ΔG (kJ/mol); log10 K
CC(O)C(=O)OCc1ccc(Cl)cc1 = C=CC(=O)OCc1ccc(Cl)cc1 + O: 50; 3; -0.5
C=CC(=O)OCc1ccc(Cl)c([N+](=O)[O-])c1 + O = C=CC(=O)OCc1ccc(Cl)cc1 + O[N+](=O)[O-]: 97; 90; -15.8
O=C(CCO)OCc1ccc(Cl)cc1 = C=CC(=O)OCc1ccc(Cl)cc1 + O: 41; -6; 1.0
C=CC(=O)O + OCc1ccc(Cl)cc1 = C=CC(=O)OCc1ccc(Cl)cc1 + O: -21; -12; 2.1
C=CC + O=COCc1ccc(Cl)cc1 = C=CC(=O)OCc1ccc(Cl)cc1 + C: -39; -30; 5.2
C=CC(=O)OCc1ccc(Cl)cc1Cl + Cl = C=CC(=O)OCc1ccc(Cl)cc1 + ClCl: 120; 117; -20.4
CC(Br)C(=O)OCc1ccc(Cl)cc1 = C=CC(=O)OCc1ccc(Cl)cc1 + Br: 65; 18; -3.2
C=CC(=O)OC + Cc1ccc(Cl)cc1 = C=CC(=O)OCc1ccc(Cl)cc1 + C: -16; -2; 0.4